## Calculated reaction energies (gas phase, 298.15 K, ±0.6 kcal/mol)

reaction: ΔH (kcal/mol); ΔG (kcal/mol)
CC(C)(C)N1C=CCC1 + hydrogen bromide (Br) ⇌ CC(C)(C)N1CCC(Br)C1: -11.7; -0.8
CN(CS)C(=O)CCl + water (O) ⇌ CN(CS)C(=O)CO + hydrogen chloride (Cl): 0.7; 1.6
CP(C)(=O)CBr + chlorine (ClCl) ⇌ CP(=O)(CCl)CBr + hydrogen chloride (Cl): -22.7; -22.0
CC(=O)C1CCN=N1 + methane (C) ⇌ CC1CCN=N1 + acetaldehyde (CC=O): 7.8; 6.1
C=CC(C)NC=CCO + hydrogen bromide (Br) ⇌ CC(CCBr)NC=CCO: -16.4; -5.9
SC=Cc1ccccn1 + hydrogen ([H][H]) ⇌ SCCc1ccccn1: -24.5; -16.5
C#CCCC(=C)O + chlorine (ClCl) ⇌ C#CC(Cl)CC(=C)O + hydrogen chloride (Cl): -26.7; -26.0
C=CNC(C=C)CCl + bromine (BrBr) ⇌ C=CC(CCl)NC(Br)CBr: -26.9; -15.8
COC1CCCC1F + chlorine (ClCl) ⇌ COC1CC(Cl)CC1F + hydrogen chloride (Cl): -30.4; -29.4
CC(=O)c1cc(O)no1 + chlorine (ClCl) ⇌ O=C(CCl)c1cc(O)no1 + hydrogen chloride (Cl): -22.9; -22.2
CCC1CCOC1 + chlorine (ClCl) ⇌ ClCCC1CCOC1 + hydrogen chloride (Cl): -28.8; -28.2
C=COC(C=C)C1CO1 + 1,3-butadiene (C=CC=C) ⇌ C=CC(OC1CC=CCC1)C1CO1: -38.8; -24.2